Bond dissociation enthalpy by substituent, calculated (isolated molecules, 298.15 K, ±0.02 eV)

substituent: molecule; product; bond dissociation enthalpy (eV)
cyclopropyl: N#Cc1ccc(C2CC2)o1; N#Cc1[c]cc(C2CC2)o1 + [H]; 5.199
methylthio: CSc1ccc(C#N)o1; CSc1c[c]c(C#N)o1 + [H]; 5.213
dimethylamino: CN(C)c1ccc(C#N)o1; CN(C)c1c[c]c(C#N)o1 + [H]; 5.218
amino: N#Cc1ccc(N)o1; N#Cc1[c]cc(N)o1 + [H]; 5.226
tert-butyl: CC(C)(C)c1ccc(C#N)o1; CC(C)(C)c1c[c]c(C#N)o1 + [H]; 5.234
hydroxy: N#Cc1ccc(O)o1; N#Cc1[c]cc(O)o1 + [H]; 5.235
aminomethyl: N#Cc1ccc(CN)o1; N#Cc1[c]cc(CN)o1 + [H]; 5.236
ethyl: CCc1ccc(C#N)o1; CCc1c[c]c(C#N)o1 + [H]; 5.237
acetamido: CC(=O)Nc1ccc(C#N)o1; CC(=O)Nc1c[c]c(C#N)o1 + [H]; 5.238
vinyl: C=Cc1ccc(C#N)o1; C=Cc1c[c]c(C#N)o1 + [H]; 5.246
hydroxymethyl: N#Cc1ccc(CO)o1; N#Cc1[c]cc(CO)o1 + [H]; 5.246
bromo: N#Cc1ccc(Br)o1; N#Cc1[c]cc(Br)o1 + [H]; 5.247
H: 2-cyanofuran, N#Cc1ccco1; N#Cc1[c]cco1 + [H]; 5.252
acetyl: CC(=O)c1ccc(C#N)o1; CC(=O)c1c[c]c(C#N)o1 + [H]; 5.255
carbamoyl: N#Cc1ccc(C(N)=O)o1; N#Cc1[c]cc(C(N)=O)o1 + [H]; 5.259
formyl: N#Cc1ccc(C=O)o1; N#Cc1[c]cc(C=O)o1 + [H]; 5.259
methylsulfonyl: CS(=O)(=O)c1ccc(C#N)o1; CS(=O)(=O)c1c[c]c(C#N)o1 + [H]; 5.265
carboxy: N#Cc1ccc(C(=O)O)o1; N#Cc1[c]cc(C(=O)O)o1 + [H]; 5.269
trifluoromethyl: N#Cc1ccc(C(F)(F)F)o1; N#Cc1[c]cc(C(F)(F)F)o1 + [H]; 5.278
cyano: N#Cc1ccc(C#N)o1; N#Cc1[c]cc(C#N)o1 + [H]; 5.283

methylthio: CSCCC(C)C(C)C; CSC[CH]C(C)C(C)C + [H]; 4.187
methylsulfonyl: CC(C)C(C)CCS(C)(=O)=O; CC(C)C(C)[CH]CS(C)(=O)=O + [H]; 4.198
tert-butyl: CC(C)C(C)CCC(C)(C)C; CC(C)C(C)[CH]CC(C)(C)C + [H]; 4.229
hydroxymethyl: CC(C)C(C)CCCO; CC(C)C(C)[CH]CCO + [H]; 4.232
isopropyl: CC(C)CCC(C)C(C)C; CC(C)C[CH]C(C)C(C)C + [H]; 4.242
H: CCC(C)C(C)C; C[CH]C(C)C(C)C + [H]; 4.244
aminomethyl: CC(C)C(C)CCCN; CC(C)C(C)[CH]CCN + [H]; 4.247
ethyl: CCCCC(C)C(C)C; CCC[CH]C(C)C(C)C + [H]; 4.255
methyl: CCCC(C)C(C)C; CC[CH]C(C)C(C)C + [H]; 4.256
formyl: CC(C)C(C)CCC=O; CC(C)C(C)[CH]CC=O + [H]; 4.262
phenyl: CC(C)C(C)CCc1ccccc1; CC(C)C(C)[CH]Cc1ccccc1 + [H]; 4.262
acetoxy: CC(=O)OCCC(C)C(C)C; CC(=O)OC[CH]C(C)C(C)C + [H]; 4.265
benzyl: CC(C)C(C)CCCc1ccccc1; CC(C)C(C)[CH]CCc1ccccc1 + [H]; 4.268
acetamido: CC(=O)NCCC(C)C(C)C; CC(=O)NC[CH]C(C)C(C)C + [H]; 4.274
vinyl: C=CCCC(C)C(C)C; C=CC[CH]C(C)C(C)C + [H]; 4.275
acetyl: CC(=O)CCC(C)C(C)C; CC(=O)C[CH]C(C)C(C)C + [H]; 4.286
carboxy: CC(C)C(C)CCC(=O)O; CC(C)C(C)[CH]CC(=O)O + [H]; 4.305
methoxycarbonyl: COC(=O)CCC(C)C(C)C; COC(=O)C[CH]C(C)C(C)C + [H]; 4.305
cyano: CC(C)C(C)CCC#N; CC(C)C(C)[CH]CC#N + [H]; 4.318
trifluoromethyl: CC(C)C(C)CCC(F)(F)F; CC(C)C(C)[CH]CC(F)(F)F + [H]; 4.321

fluoro: O=C(OCF)c1cccc(-c2ccccc2)c1; O=[C]c1cccc(-c2ccccc2)c1 + [O]CF; 4.114
chloro: O=C(OCCl)c1cccc(-c2ccccc2)c1; O=[C]c1cccc(-c2ccccc2)c1 + [O]CCl; 4.199
bromo: O=C(OCBr)c1cccc(-c2ccccc2)c1; O=[C]c1cccc(-c2ccccc2)c1 + [O]CBr; 4.201
methoxy: COCOC(=O)c1cccc(-c2ccccc2)c1; COC[O] + O=[C]c1cccc(-c2ccccc2)c1; 4.205
methylthio: CSCOC(=O)c1cccc(-c2ccccc2)c1; CSC[O] + O=[C]c1cccc(-c2ccccc2)c1; 4.235
hydroxy: O=C(OCO)c1cccc(-c2ccccc2)c1; O=[C]c1cccc(-c2ccccc2)c1 + [O]CO; 4.319
mercapto: O=C(OCS)c1cccc(-c2ccccc2)c1; O=[C]c1cccc(-c2ccccc2)c1 + [O]CS; 4.330
formyl: O=CCOC(=O)c1cccc(-c2ccccc2)c1; [O]CC=O + O=[C]c1cccc(-c2ccccc2)c1; 4.346
aminomethyl: NCCOC(=O)c1cccc(-c2ccccc2)c1; NCC[O] + O=[C]c1cccc(-c2ccccc2)c1; 4.352
hydroxymethyl: O=C(OCCO)c1cccc(-c2ccccc2)c1; O=[C]c1cccc(-c2ccccc2)c1 + [O]CCO; 4.356
vinyl: C=CCOC(=O)c1cccc(-c2ccccc2)c1; C=CC[O] + O=[C]c1cccc(-c2ccccc2)c1; 4.358
ethynyl: C#CCOC(=O)c1cccc(-c2ccccc2)c1; C#CC[O] + O=[C]c1cccc(-c2ccccc2)c1; 4.360
H: COC(=O)c1cccc(-c2ccccc2)c1; C[O] + O=[C]c1cccc(-c2ccccc2)c1; 4.362
methyl: CCOC(=O)c1cccc(-c2ccccc2)c1; CC[O] + O=[C]c1cccc(-c2ccccc2)c1; 4.365
ethyl: CCCOC(=O)c1cccc(-c2ccccc2)c1; CCC[O] + O=[C]c1cccc(-c2ccccc2)c1; 4.365
cyano: N#CCOC(=O)c1cccc(-c2ccccc2)c1; N#CC[O] + O=[C]c1cccc(-c2ccccc2)c1; 4.371
amino: NCOC(=O)c1cccc(-c2ccccc2)c1; NC[O] + O=[C]c1cccc(-c2ccccc2)c1; 4.387